Computed conformers of CC[C@H]1C[C@H]2CC[C@H](C(=O)Oc3ccccn3)[C@H]2C1 (gas phase, atoms numbered as in the SMILES, hydrogens last, ±0.004 eV)

conformer: shape | energy above the lowest (eV)
- 1: C1-C2-C3-C4 63°; C7-C8-C9-O10 -96°; C8-C9-O11-C12 -174°; C9-O11-C12-C13 -85° | 0.000
- 2: C1-C2-C3-C4 180°; C7-C8-C9-O10 -100°; C8-C9-O11-C12 -178°; C9-O11-C12-C13 63° | 0.010
- 3: C1-C2-C3-C4 180°; C7-C8-C9-O10 -19°; C8-C9-O11-C12 174°; C9-O11-C12-C13 56° | 0.046
- 4: C1-C2-C3-C4 64°; C7-C8-C9-O10 -17°; C8-C9-O11-C12 176°; C9-O11-C12-C13 -60° | 0.058
- 5: C1-C2-C3-C4 179°; C7-C8-C9-O10 -10°; C8-C9-O11-C12 177°; C9-O11-C12-C13 -53° | 0.059